# Reaction energies, computed (isolated molecules, 298.15 K, ±0.03 eV)

| reaction | reaction enthalpy (eV) |
| --- | --- |
| NCC(=O)C=CCCc1ccccc1 + CN → CN=C(C=CCCc1ccccc1)CN + O | 0.024 |
| NCC(=O)C=CCCc1ccccc1 + C#N → N#CC(O)(C=CCCc1ccccc1)CN | -0.482 |
| CN(C)C1CC(C2CC2)CO1 + [H][H] → CCCC1COC(N(C)C)C1 | -1.545 |
| CN(C)C1CC(C2CC2)CO1 + [H][H] → CC(C)C1COC(N(C)C)C1 | -1.633 |